Tautomers, computed (isolated molecules, 298.15 K, machine-learned potential, ±0.016 eV):

| tautomer A | tautomer B | ΔH (A to B) (eV) | ΔG (A to B) (eV) |
| --- | --- | --- | --- |
| N#Cc1ccc(-c2cc[nH]c(=O)c2)cc1 | N#Cc1ccc(-c2ccnc(O)c2)cc1 | -0.041 | -0.036 |
| NCc1cc[nH]c(=O)c1 | NCc1ccnc(O)c1 | -0.003 | -0.004 |
| Nc1cc[nH]c(=O)c1 | N=C1C=CNC(=O)C1 | 0.537 | 0.517 |
| Nc1cc[nH]c(=O)c1 | NC1=CC=NC(=O)C1 | 0.875 | 0.839 |
| Nc1cc[nH]c(=O)c1 | NC1=CC(=O)N=CC1 | 0.906 | 0.874 |
| Nc1cc[nH]c(=O)c1 | N=C1CC=NC(=O)C1 | 1.152 | 1.128 |